Electron affinities of radicals, calculated (gas phase, 298.15 K, from a machine-learned potential, ±2 kJ/mol)

radical,anion,electron affinity (kJ/mol)
C[N]c1coc(CO)n1,C[N-]c1coc(CO)n1,152.9
CNc1coc(C[O])n1,CNc1coc(C[O-])n1,212.2
C[N]c1coc(F)c1,C[N-]c1coc(F)c1,138.0
C[N]c1coc(OC)c1,C[N-]c1coc(OC)c1,112.3
C[N]c1csc(Cl)c1,C[N-]c1csc(Cl)c1,162.9
C[N]c1csc(NN)c1,C[N-]c1csc(NN)c1,138.2
CNc1csc([N]N)c1,CNc1csc([N-]N)c1,105.8
CNc1csc(N[NH])c1,CNc1csc(N[NH-])c1,69.3
C[N]c1cscc1C,C[N-]c1cscc1C,139.1